**Tautomeric equilibria (calculated, isolated molecules, 298.15 K, ±0.016 to 0.03 eV)**

tautomer A: tautomer B, ΔH (A to B) (eV), ΔG (A to B) (eV)
- CC(=O)CCC(O)Br: CC(O)=CCC(O)Br, 0.429, 0.448
- CC(=O)CCC(O)Br: C=C(O)CCC(O)Br, 0.546, 0.590
- COC(=O)c1cccc(S(=O)(=O)NCC(=O)O)c1: COC(=O)c1cccc(S(=O)(=O)NC=C(O)O)c1, 0.846, 0.861
- FC(F)C1c2cn[nH]c2CCC1Cc1cnsn1: FC(F)C1c2c[nH]nc2CCC1Cc1cnsn1, -0.025, -0.035
- CC(=O)OC1CCCC1: C=C(O)OC1CCCC1, 1.106, 1.155